# Geometry (computed, isolated molecules, Å, at the energy minimum)

46
C15H22N8O
H -0.199 2.417 6.200
H -2.368 2.170 2.330
H -2.647 -2.004 -0.782
C -1.839 -0.643 0.690
C 0.000 1.629 5.484
H -2.498 0.168 0.374
N -0.650 0.958 2.135
H -1.595 2.165 0.736
H -0.861 3.046 2.084
C 1.344 -1.796 -0.833
H -2.802 1.026 -3.773
C 0.504 -0.559 -1.228
N -0.473 1.816 4.261
H 1.375 0.597 0.371
C -1.412 2.151 1.807
N 1.114 0.067 -2.395
C -0.487 -0.104 1.144
H 2.155 1.723 -1.535
H -2.326 -1.128 1.536
H 1.443 -1.229 5.274
H 3.118 0.512 -3.999
N 0.691 0.578 5.926
N -0.746 -2.933 -3.475
H -2.095 -0.637 -4.175
C -1.724 0.104 -2.231
C -1.674 -1.653 -0.439
H 3.024 0.186 -1.613
H 2.503 -3.220 -1.668
C -0.201 0.814 3.399
C -2.230 0.164 -3.461
H 0.052 -0.904 1.636
N 0.484 -0.300 3.725
N 2.100 -2.314 -1.826
O 1.313 -2.261 0.293
C 0.377 0.394 -0.020
H 3.573 1.934 -3.332
C -0.929 -1.050 -1.654
C 0.890 -0.346 4.982
H 0.447 0.657 -2.878
C 2.325 0.834 -2.152
H -0.012 1.342 -0.400
H 1.948 -1.985 -2.763
N 2.798 1.294 -3.443
H -1.113 -2.515 -0.081
H -1.888 0.933 -1.554
C -0.809 -2.100 -2.676

Structure: C=C[C@]1(C#N)CC[C@H](N(C)c2ncncn2)C[C@@]1(NCN)C(N)=O

46
C15H22N8O
N 1.309 -1.345 -1.704
C 0.975 0.006 1.957
C -4.700 1.645 0.595
H 1.158 -4.115 -1.910
H 3.139 -2.204 -1.022
N -1.328 2.317 0.005
N -3.204 3.558 -0.478
H -1.933 -2.936 -1.067
H 2.677 -2.502 -2.694
H 4.223 -1.612 1.479
C 2.158 -2.064 1.380
H 2.356 -4.266 -0.801
C 0.334 1.322 1.545
H 1.745 0.176 2.710
H -0.177 1.761 2.403
H -5.309 0.863 1.031
N 1.668 -3.634 -1.183
H -0.665 0.299 -1.588
N 3.629 0.712 -0.107
H 1.733 -0.536 -2.141
H -1.448 0.427 0.781
O -0.814 -2.185 1.017
H 3.693 -3.228 2.203
H 0.838 1.095 -1.121
C -0.486 -1.896 -0.119
C 3.426 -2.309 1.702
H -0.847 4.344 -0.219
C 0.039 0.437 -0.768
C 0.676 -0.933 -0.448
C 2.293 -2.425 -1.673
N -3.395 1.438 0.594
C -0.662 1.086 0.420
C 2.771 0.050 0.299
H 1.107 2.027 1.228
H -0.754 -2.186 -2.106
C -2.670 2.433 0.042
N -1.198 -2.268 -1.209
H 0.500 3.211 -0.409
H 1.375 -2.769 1.621
C -0.552 3.378 -0.619
H -4.982 4.517 -0.809
C -4.524 3.625 -0.401
H -0.703 3.401 -1.699
C 1.647 -0.767 0.785
H 0.227 -0.659 2.381
N -5.346 2.712 0.118

Structure: C=C[C@]1(C#N)CC[C@@H](N(C)c2ncncn2)C[C@]1(NCN)C(N)=O

45
C16H25NO3
C -2.954 2.315 -0.027
H -0.718 -1.761 -0.365
H 4.193 -1.159 1.177
H -1.938 4.782 -1.952
C -0.447 -4.201 0.640
C 1.792 -3.359 -0.100
H 2.454 0.455 1.363
H 3.938 -3.301 -0.003
H 1.660 -2.920 -1.093
O 1.548 1.947 -0.742
H 3.139 -3.294 1.553
C -0.083 -1.714 0.522
C 2.128 -0.576 1.236
O -2.881 1.502 0.865
H 1.872 -4.437 -0.253
O -4.130 2.786 -0.476
H 1.870 -0.960 2.228
H -1.498 1.049 -1.908
C -1.610 2.119 -2.082
H -4.818 2.344 0.037
H -2.272 4.946 -0.216
H -0.742 -1.487 1.366
N 0.133 0.679 0.495
H -0.032 -5.191 0.798
H 0.202 5.100 0.073
C 0.551 -3.080 0.767
H -0.736 3.061 1.130
H 1.256 -0.550 -0.698
H -0.779 0.656 0.928
C 3.279 -1.365 0.616
C 0.891 -0.552 0.332
C 0.517 1.834 -0.096
H 0.897 -3.109 1.808
C -0.475 2.959 0.076
H -2.476 2.285 -2.722
H 0.462 4.204 -1.434
H 3.443 -0.970 -0.391
C -0.192 4.321 -0.572
H -2.239 -3.151 0.213
H -2.366 -4.986 0.317
C -1.749 -4.101 0.374
C -1.779 2.876 -0.767
C -1.686 4.410 -0.961
C 3.092 -2.876 0.542
H -0.718 2.471 -2.599

Structure: C=C[C@H]1CCCC[C@H](NC(=O)[C@H]2CC[C@]2(C)C(=O)O)C1

45
C16H25NO3
C 1.068 -2.506 1.544
H -0.837 -3.974 -0.553
O -0.403 -3.901 0.308
C 1.025 -1.035 2.059
H 1.622 1.698 -1.243
H -0.795 3.572 1.222
H -2.055 0.012 -0.635
O -1.334 -0.745 1.831
C 0.471 -2.977 2.887
H -0.606 -3.097 2.827
C 0.640 3.419 -0.350
H 0.075 0.146 -1.783
H -1.512 3.563 -0.372
N -0.009 0.868 0.958
H 2.961 -2.476 0.493
H -3.053 -0.568 -4.289
H -2.523 1.608 -1.202
C -1.667 0.997 -0.898
C 0.853 -1.608 3.491
C -2.679 -0.130 -3.375
H 1.399 3.331 0.431
C -1.398 0.223 -3.268
H 0.417 1.972 -3.498
C 1.085 2.596 -1.566
H 3.092 -2.780 2.232
C -1.112 1.625 0.383
H -0.769 2.936 -2.652
H 0.931 1.092 0.686
H 1.817 3.187 -2.118
C -0.737 3.098 0.240
O 0.347 -2.044 -0.694
H 0.631 4.476 -0.624
H -1.918 1.555 1.115
H 1.929 -0.456 1.866
H 2.521 -4.060 1.158
H 1.796 -1.629 4.032
H 0.926 -3.865 3.321
H -3.383 -0.004 -2.566
C 2.501 -2.985 1.339
C -0.026 2.145 -2.515
C -0.717 0.844 -2.078
C 0.302 -2.758 0.277
H -0.749 0.059 -4.124
H 0.092 -1.122 4.094
C -0.216 -0.301 1.605

Structure: C=C[C@H]1CCCC[C@H](NC(=O)[C@H]2CC[C@@]2(C)C(=O)O)C1